Geometry and vibrations (calculated, isolated molecules, Å, at the energy minimum):

**C#C[C@@H](C=C)OC/C=C/F, C8H9FO**

Vibrational wavenumbers, cm⁻¹: 38, 53, 93, 103, 148, 173, 226, 246, 304, 330, 377, 450, 545, 569, 632, 646, 675, 691, 837, 897, 941, 958, 968, 996, 1016, 1032, 1121, 1137, 1158, 1170, 1259, 1289, 1317, 1330, 1351, 1371, 1429, 1452, 1520, 1698, 1736, 2170, 2966, 2989, 3045, 3155, 3181, 3201, 3213, 3250, 3461
Zero-point energy: 388 kJ/mol
Entropy at 298.15 K (vibrations below 60 cm^-1 counted as 60): 436.1 J/(mol K)
Rotational constants (GHz): 2.782, 0.533, 0.479

19
C#C[C@@H](C=C)OC/C=C/F
C 2.4653 2.0943 1.3610
H -1.5631 -2.1726 -3.3599
C -1.7739 0.0047 -0.0726
H 1.7120 2.8587 1.4856
C -0.6511 -0.9314 -0.2274
H 0.1193 1.0758 1.3621
C -1.6245 -1.5975 -2.4480
C -2.6812 0.7836 0.0773
F 3.7109 2.5854 1.4098
H 0.7053 -0.5049 1.9042
H 0.2078 -2.2957 -1.6880
H -0.7161 -1.6659 0.5879
O 0.6010 -0.2702 -0.1383
H -2.4897 -0.9660 -2.3037
C 2.2294 0.8045 1.1821
C 0.8385 0.2795 1.1494
H 3.0533 0.1175 1.0490
C -0.6608 -1.6681 -1.5356
H -3.4825 1.4683 0.2052

**C#C[C@@H](C=C)OC/C=C\F, C8H9FO**

Vibrational wavenumbers, cm⁻¹: 24, 35, 84, 115, 150, 182, 237, 264, 303, 356, 449, 522, 564, 604, 640, 661, 680, 686, 790, 905, 938, 952, 959, 983, 1009, 1018, 1042, 1101, 1138, 1172, 1258, 1310, 1317, 1335, 1367, 1381, 1433, 1446, 1510, 1697, 1722, 2168, 2984, 3058, 3117, 3162, 3180, 3196, 3228, 3261, 3462
Zero-point energy: 390 kJ/mol
Entropy at 298.15 K (vibrations below 60 cm^-1 counted as 60): 430.3 J/(mol K)
Rotational constants (GHz): 1.902, 0.857, 0.682

19
C#C[C@@H](C=C)OC/C=C\F
C -1.7407 0.0424 -0.5331
C 0.0191 -0.0681 -2.2298
C 0.3890 0.8234 1.3105
H 2.2805 -0.3103 1.5850
C -2.9254 0.1485 -0.3390
C -0.2906 -0.0965 -0.7592
H -0.6428 0.7283 1.6533
C 1.2226 -0.3159 1.8075
F -0.5385 -1.4735 2.8104
H 0.7887 1.7683 1.6722
H 1.3480 -2.1838 2.8489
H 0.0109 -1.0744 -0.3611
H 1.4250 1.4913 -2.2031
O 0.4354 0.9238 -0.1081
H 1.0684 0.7309 -3.8573
C 0.7593 -1.3545 2.4879
H -0.5281 -0.7910 -2.8214
H -3.9690 0.2466 -0.1705
C 0.8882 0.7646 -2.7932

**C#C[C@@H](C=C)OC/C=C/NC(C)=O, C10H13NO2**

Vibrational wavenumbers, cm⁻¹: 26, 28, 41, 49, 85, 92, 118, 144, 154, 191, 227, 262, 285, 346, 378, 413, 460, 510, 541, 554, 610, 622, 644, 645, 674, 690, 829, 899, 957, 963, 974, 990, 995, 1010, 1018, 1027, 1058, 1118, 1136, 1163, 1214, 1249, 1270, 1310, 1317, 1328, 1334, 1370, 1404, 1422, 1451, 1477, 1497, 1517, 1544, 1698, 1734, 1772, 2170, 2968, 2995, 3038, 3055, 3130, 3155, 3161, 3168, 3180, 3216, 3249, 3460, 3645
Zero-point energy: 553 kJ/mol
Entropy at 298.15 K (vibrations below 60 cm^-1 counted as 60): 520.4 J/(mol K)
Rotational constants (GHz): 2.264, 0.231, 0.221

26
C#C[C@@H](C=C)OC/C=C/NC(C)=O
H 1.7105 0.2032 0.0622
C -0.3044 -0.6581 -4.4673
H -0.5690 1.6600 1.5412
N 1.3115 1.4773 2.3857
H -1.2152 0.9249 -0.6207
C -1.7877 -2.7041 -1.9611
C -0.2752 0.4189 -0.8689
H 0.0950 0.8325 -1.8124
H 1.8953 3.1208 5.1637
C 2.0510 2.2240 4.5733
O -0.1558 2.5810 3.7156
H 2.2497 1.1299 2.2975
H 3.0445 2.2411 4.1293
O -0.5049 -0.9768 -1.0300
H -1.3467 -3.3670 -3.9094
H -2.0402 -4.6313 -2.7473
H 0.1305 -0.4135 -5.4046
C 0.7183 0.6107 0.2190
C -1.3923 -1.2619 -2.0987
H 1.9804 1.3607 5.2339
C -1.7201 -3.6156 -2.9260
H -2.2932 -0.6433 -1.9811
C -0.7984 -0.9393 -3.4046
H -2.1550 -2.9605 -0.9756
C 0.9586 2.1337 3.5389
C 0.4126 1.2526 1.3474

**C#C[C@@H](C=C)OC/C=C/OC, C9H12O2**

Vibrational wavenumbers, cm⁻¹: 25, 52, 64, 96, 137, 157, 210, 229, 252, 265, 330, 362, 371, 400, 530, 551, 598, 643, 645, 670, 674, 826, 894, 945, 953, 971, 981, 997, 1015, 1026, 1098, 1137, 1143, 1184, 1212, 1259, 1289, 1313, 1316, 1346, 1374, 1378, 1405, 1451, 1477, 1503, 1504, 1516, 1697, 1702, 2168, 2993, 3025, 3032, 3094, 3109, 3154, 3163, 3179, 3188, 3198, 3248, 3459
Zero-point energy: 498 kJ/mol
Entropy at 298.15 K (vibrations below 60 cm^-1 counted as 60): 461.7 J/(mol K)
Rotational constants (GHz): 1.884, 0.522, 0.495

23
C#C[C@@H](C=C)OC/C=C/OC
C 0.2462 -1.3810 1.6231
C 1.3075 -0.8650 -0.5347
C -0.7416 1.8057 -1.9621
H 2.3582 3.3005 1.0350
C 0.0071 1.1038 -0.8666
O -0.5714 -1.9676 2.5214
C 1.6870 2.6800 0.4945
H 2.0023 -0.3057 0.0981
O 0.6899 0.0180 -1.4727
H -0.7190 0.7096 -0.1448
C -0.7111 3.1128 -2.2017
H -0.1033 3.7803 -1.6074
H -0.8986 -3.7599 1.5376
H -1.2976 3.5392 -3.0021
C -1.4549 -2.9436 2.0010
C 0.3233 -1.6085 0.3074
C 0.9263 1.9831 -0.1292
H -0.3217 -2.3208 -0.1875
H 1.8840 -1.5477 -1.1551
H -2.0256 -3.3181 2.8434
H -2.1278 -2.5031 1.2637
H 0.8880 -0.6553 2.1060
H -1.3473 1.1432 -2.5673

**C#C[C@@H](C=C)OC/C=C/S, C8H10OS**

Vibrational wavenumbers, cm⁻¹: 33, 46, 87, 95, 138, 158, 222, 224, 251, 276, 296, 370, 435, 484, 555, 621, 645, 675, 684, 769, 805, 898, 950, 958, 960, 987, 1008, 1019, 1032, 1124, 1136, 1153, 1251, 1304, 1316, 1317, 1331, 1370, 1422, 1451, 1516, 1680, 1698, 2170, 2705, 2964, 2979, 3046, 3155, 3162, 3173, 3180, 3250, 3461
Zero-point energy: 407 kJ/mol
Entropy at 298.15 K (vibrations below 60 cm^-1 counted as 60): 454.5 J/(mol K)
Rotational constants (GHz): 2.665, 0.390, 0.361

20
C#C[C@@H](C=C)OC/C=C/S
C -0.3012 -1.1791 -0.7012
H -1.0065 -1.8144 -0.1463
H 0.2941 -1.7094 -3.3583
H 0.8980 0.5260 2.7431
C -1.0784 -0.3999 -1.6761
C 0.7387 -2.0596 -1.3315
O 0.3735 -0.3419 0.2234
H -1.1246 1.0703 0.4701
C -0.5214 0.3769 1.0627
H -2.2898 0.8271 -3.1478
C 0.2785 1.1155 2.0775
H 1.6747 -2.8943 -3.0126
C 0.9102 -2.2296 -2.6386
S 1.1038 3.4463 3.3253
C -1.7245 0.2529 -2.4563
C 0.2460 2.4451 2.1751
H 1.7268 2.4487 3.9625
H -0.3617 3.0307 1.4960
H -1.2009 -0.3358 1.5478
H 1.3649 -2.5753 -0.6148

**C#C[C@@H](C=C)OC/C=C/c1ccc(Cl)cc1, C14H13ClO**

Vibrational wavenumbers, cm⁻¹: 15, 22, 29, 56, 84, 99, 141, 147, 188, 214, 235, 265, 300, 340, 354, 395, 404, 414, 470, 504, 551, 568, 598, 643, 644, 668, 675, 694, 720, 815, 837, 845, 868, 898, 956, 963, 967, 982, 995, 999, 1015, 1025, 1033, 1101, 1120, 1124, 1136, 1140, 1199, 1231, 1271, 1302, 1317, 1321, 1327, 1344, 1360, 1376, 1400, 1438, 1451, 1501, 1532, 1614, 1644, 1698, 1705, 2169, 2991, 3031, 3101, 3138, 3155, 3158, 3179, 3181, 3193, 3213, 3214, 3249, 3460
Zero-point energy: 596 kJ/mol
Entropy at 298.15 K (vibrations below 60 cm^-1 counted as 60): 536.6 J/(mol K)
Rotational constants (GHz): 1.148, 0.153, 0.151

29
C#C[C@@H](C=C)OC/C=C/c1ccc(Cl)cc1
H 3.3686 0.9580 -0.0705
H -4.1148 -0.6189 -0.2921
C 1.5462 -0.6455 2.2822
H -1.7614 0.3435 -0.3297
H -5.6428 0.9517 -1.3588
H -4.2405 1.6771 -2.3263
H -1.0539 2.2652 -3.9866
C -1.8096 0.9160 -2.3287
C -0.5796 -1.6006 -1.6025
Cl 4.4110 0.7969 4.6511
C -2.2756 0.0351 -1.2487
H 1.4468 0.0587 -1.0878
C -4.5902 0.9578 -1.5992
C 2.3083 -0.3456 3.4000
H 4.7411 1.4949 1.9180
H 0.6486 -1.2343 2.4069
H -0.1293 -1.0045 -2.4011
C 3.0715 0.5884 0.9022
C -1.4040 1.6321 -3.2093
H -0.2040 -1.9345 0.5413
C 3.8483 0.8952 2.0123
C 0.1365 -1.3592 -0.3124
C 1.1441 -0.4867 -0.1988
C -3.7567 0.1036 -1.0144
H -0.5271 -2.6516 -1.8822
O -1.9748 -1.3289 -1.5119
H 2.0179 -0.6972 4.3788
C 3.4589 0.4224 3.2561
C 1.9164 -0.1891 1.0120